Calculated conformers (gas phase, atoms numbered as in the SMILES, hydrogens last, ±0.004 eV):

CC(=O)OC1=C[C@H](C(F)(F)F)C1:

conformer	shape	relative energy (eV)
1	C1-C2-O4-C5 180°; C2-O4-C5-C6 0°; C6-C7-C8-F9 -51°	0.000
2	C1-C2-O4-C5 180°; C2-O4-C5-C6 -177°; C6-C7-C8-F9 -50°	0.049
3	C1-C2-O4-C5 4°; C2-O4-C5-C6 6°; C6-C7-C8-F9 69°	0.269
4	C1-C2-O4-C5 -6°; C2-O4-C5-C6 124°; C6-C7-C8-F9 -172°	0.280

FC(F)(F)O[C@H]1CCC[C@]23CC[C@H]2CCN(C#CC2CNC2)[C@@H]13:

conformer	shape	relative energy (eV)
1	F1-C2-O5-C6 58°; C2-O5-C6-C7 83°	0.000
2	F1-C2-O5-C6 -61°; C2-O5-C6-C7 85°	0.004
3	F1-C2-O5-C6 57°; C2-O5-C6-C7 84°	0.005
4	F1-C2-O5-C6 58°; C2-O5-C6-C7 84°	0.020

FC(F)(F)O[C@H]1CCC[C@@]23CC[C@H]2CCN(C#CC2CNC2)[C@H]13:

conformer	shape	relative energy (eV)
1	F1-C2-O5-C6 62°; C2-O5-C6-C7 99°; O5 on C6 equatorial; C11 on C10 axial; C13 on C10 equatorial; N16 on C23 equatorial	0.000
2	F1-C2-O5-C6 -179°; C2-O5-C6-C7 94°	0.021
3	F1-C2-O5-C6 63°; C2-O5-C6-C7 100°	0.034
4	F1-C2-O5-C6 59°; C2-O5-C6-C7 106°; O5 on C6 equatorial; C11 on C10 axial; C13 on C10 equatorial; N16 on C23 equatorial	0.047